# Reaction enthalpies from bond strengths, computed (gas phase, 298.15 K, bond dissociation enthalpies in kcal/mol, from a machine-learned potential, ±0.5 kcal/mol)

O=Cc1cnc(S)cn1 + ClCl (chlorine) -> O=Cc1ncc(S)nc1Cl + Cl (hydrogen chloride): ΔH -25.9 kcal/mol
  broken: C-H in O=Cc1cnc(S)cn1 109.7, Cl-Cl in ClCl (chlorine) 57.8
  formed: C-Cl in O=Cc1ncc(S)nc1Cl 90.4, H-Cl in Cl (hydrogen chloride) 103.0

CC#Cc1ccc(C(=O)OC)cc1 + ClCl (chlorine) -> CC#Cc1ccc(C(=O)OC)cc1Cl + Cl (hydrogen chloride): ΔH -28.3 kcal/mol
  broken: C-H in CC#Cc1ccc(C(=O)OC)cc1 114.0, Cl-Cl in ClCl (chlorine) 57.8
  formed: C-Cl in CC#Cc1ccc(C(=O)OC)cc1Cl 97.1, H-Cl in Cl (hydrogen chloride) 103.0

COc1ccc(C(C)Cl)cc1 + BrBr (bromine) -> CBr (bromomethane) + COc1ccc(C(Cl)Br)cc1: ΔH -0.6 kcal/mol
  broken: C-C in COc1ccc(C(C)Cl)cc1 77.2, Br-Br in BrBr (bromine) 46.0
  formed: C-Br in CBr (bromomethane) 70.2, C-Br in COc1ccc(C(Cl)Br)cc1 53.6

FC(F)(F)OCCC[SiH3] + S (hydrogen sulfide) -> FC(F)(F)OCCS + C[SiH3]: ΔH 1.7 kcal/mol
  broken: C-C in FC(F)(F)OCCC[SiH3] 87.8, S-H in S (hydrogen sulfide) 90.9
  formed: C-S in FC(F)(F)OCCS 75.5, C-H in C[SiH3] 101.5